Binding of pairs of molecules (computed, isolated molecules, best geometry found, against the relaxed molecules far apart, from a machine-learned potential, ±0.4 kJ/mol):

pair                         binding energy (kJ/mol)  closest contact
CC=O with OCCO               29                       O···H 1.90 Å
CO[C@@H]1CC1=O with CCO      27                       O···H 1.95 Å
C=NCCl with Oc1ccccc1        37                       N···H 1.90 Å
NN with CC(C)(C)C            10                       H···H 2.33 Å
c1ccsc1 with Clc1ccccc1      16                       C···H 3.21 Å
C[C@@H](Br)C(=O)O with CC#N  37                       H···N 1.92 Å
CF with O=S=O                15                       H···O 2.60 Å
CCN=C=N with c1ccncc1        28                       H···N 1.96 Å
[OH3+] with Br               65                       H···Br 2.05 Å
C/C=C(/C)O with C            6                        H···H 2.78 Å
O=C(CF)NO with N             43                       H···N 1.75 Å
NC[C@@H]1CCO1 with CC#N      21                       N···H 2.62 Å

17
CC=O and OCCO, binding energy 29 kJ/mol
C 2.65 0.92 0.53
C 2.15 0.66 1.91
O 1.06 0.20 2.17
H 3.55 0.33 0.36
H 2.94 1.97 0.44
H 1.90 0.67 -0.22
H 2.84 0.90 2.73
O -0.40 -0.22 -0.22
C -1.61 -0.98 -0.19
C -2.27 -0.79 -1.54
O -2.54 0.58 -1.78
H -0.05 -0.15 0.67
H -2.27 -0.62 0.60
H -1.40 -2.04 -0.03
H -3.21 -1.32 -1.57
H -1.61 -1.19 -2.32
H -1.74 1.05 -1.53

21
CO[C@@H]1CC1=O and CCO, binding energy 27 kJ/mol
C -1.71 1.16 -1.30
O -1.76 1.81 -0.03
C -1.99 0.91 0.99
C -1.61 1.39 2.42
C -0.84 0.34 1.73
O 0.15 -0.34 1.72
H -0.93 0.39 -1.32
H -2.67 0.70 -1.53
H -1.49 1.93 -2.03
H -2.90 0.32 0.92
H -2.29 1.13 3.22
H -1.13 2.36 2.49
C 2.94 -1.68 -0.53
C 1.82 -1.01 -1.30
O 0.54 -1.48 -0.91
H 3.91 -1.32 -0.88
H 2.89 -2.76 -0.66
H 2.86 -1.46 0.53
H 1.90 -1.22 -2.37
H 1.88 0.08 -1.18
H 0.43 -1.26 0.02

21
C=NCCl and Oc1ccccc1, binding energy 37 kJ/mol
C 3.02 1.76 1.09
N 2.33 0.71 0.93
C 2.91 -0.52 1.38
Cl 1.93 -1.18 2.72
H 2.62 2.71 0.75
H 4.01 1.75 1.55
H 2.87 -1.25 0.58
H 3.93 -0.41 1.75
O 0.12 1.28 -0.79
C -0.94 0.44 -0.81
C -1.06 -0.63 0.06
C -2.17 -1.47 -0.01
C -3.17 -1.24 -0.95
C -3.04 -0.16 -1.83
C -1.93 0.68 -1.76
H 0.77 0.98 -0.13
H -0.29 -0.81 0.81
H -2.26 -2.30 0.67
H -4.03 -1.89 -1.01
H -3.81 0.03 -2.56
H -1.82 1.52 -2.43